Bond lengths and angles, calculated (gas phase, atoms numbered as in the SMILES, hydrogens last)

CCc1cc(NC(=O)c2nnno2)nnc1CC

{"bond": "C1-C2", "length_angstrom": 1.529}
{"bond": "C2-C3", "length_angstrom": 1.502}
{"bond": "C3:C4", "length_angstrom": 1.379}
{"bond": "C4:C5", "length_angstrom": 1.395}
{"bond": "C5-N6", "length_angstrom": 1.400}
{"bond": "N6-C7", "length_angstrom": 1.353}
{"bond": "C7=O8", "length_angstrom": 1.211}
{"bond": "C7-C9", "length_angstrom": 1.500}
{"bond": "C9:N10", "length_angstrom": 1.296}
{"bond": "N10:N11", "length_angstrom": 1.377}
{"bond": "N11:N12", "length_angstrom": 1.249}
{"bond": "N12:O13", "length_angstrom": 1.420}
{"bond": "C5:N14", "length_angstrom": 1.327}
{"bond": "N14:N15", "length_angstrom": 1.326}
{"bond": "N15:C16", "length_angstrom": 1.333}
{"bond": "C16-C17", "length_angstrom": 1.502}
{"bond": "C17-C18", "length_angstrom": 1.528}
{"bond": "C16:C3", "length_angstrom": 1.408}
{"bond": "O13:C9", "length_angstrom": 1.317}
{"bond": "C1-H19", "length_angstrom": 1.089}
{"bond": "C1-H20", "length_angstrom": 1.088}
{"bond": "C1-H21", "length_angstrom": 1.089}
{"bond": "C2-H22", "length_angstrom": 1.089}
{"bond": "C2-H23", "length_angstrom": 1.090}
{"bond": "C4-H24", "length_angstrom": 1.078}
{"bond": "N6-H25", "length_angstrom": 1.012}
{"bond": "C17-H26", "length_angstrom": 1.090}
{"bond": "C17-H27", "length_angstrom": 1.088}
{"bond": "C18-H28", "length_angstrom": 1.090}
{"bond": "C18-H29", "length_angstrom": 1.089}
{"bond": "C18-H30", "length_angstrom": 1.089}

{"angle": "C1-C2-C3", "value_degrees": 111.4}
{"angle": "C2-C3-C4", "value_degrees": 120.3}
{"angle": "C2-C3-C16", "value_degrees": 122.5}
{"angle": "C4-C3-C16", "value_degrees": 117.2}
{"angle": "C3-C4-C5", "value_degrees": 116.9}
{"angle": "C4-C5-N6", "value_degrees": 124.2}
{"angle": "C4-C5-N14", "value_degrees": 123.8}
{"angle": "N6-C5-N14", "value_degrees": 112.0}
{"angle": "C5-N6-C7", "value_degrees": 127.3}
{"angle": "N6-C7-O8", "value_degrees": 127.6}
{"angle": "N6-C7-C9", "value_degrees": 111.5}
{"angle": "O8-C7-C9", "value_degrees": 120.9}
{"angle": "C7-C9-N10", "value_degrees": 126.8}
{"angle": "C7-C9-O13", "value_degrees": 119.6}

NNC(=O)Nc1ccc(F)cc1

{"bond": "N1-N2", "length_angstrom": 1.405}
{"bond": "N2-C3", "length_angstrom": 1.390}
{"bond": "C3=O4", "length_angstrom": 1.216}
{"bond": "C3-N5", "length_angstrom": 1.361}
{"bond": "N5-C6", "length_angstrom": 1.402}
{"bond": "C6:C7", "length_angstrom": 1.397}
{"bond": "C7:C8", "length_angstrom": 1.387}
{"bond": "C8:C9", "length_angstrom": 1.382}
{"bond": "C9-F10", "length_angstrom": 1.346}
{"bond": "C9:C11", "length_angstrom": 1.380}
{"bond": "C11:C12", "length_angstrom": 1.391}
{"bond": "C12:C6", "length_angstrom": 1.396}
{"bond": "N1-H13", "length_angstrom": 1.012}
{"bond": "N1-H14", "length_angstrom": 1.009}
{"bond": "N2-H15", "length_angstrom": 1.008}
{"bond": "N5-H16", "length_angstrom": 1.007}
{"bond": "C7-H17", "length_angstrom": 1.082}
{"bond": "C8-H18", "length_angstrom": 1.080}
{"bond": "C11-H19", "length_angstrom": 1.080}
{"bond": "C12-H20", "length_angstrom": 1.076}

{"angle": "N1-N2-C3", "value_degrees": 119.4}
{"angle": "N2-C3-O4", "value_degrees": 120.0}
{"angle": "N2-C3-N5", "value_degrees": 113.5}
{"angle": "O4-C3-N5", "value_degrees": 126.5}
{"angle": "C3-N5-C6", "value_degrees": 127.6}
{"angle": "N5-C6-C7", "value_degrees": 117.0}
{"angle": "N5-C6-C12", "value_degrees": 123.5}
{"angle": "C7-C6-C12", "value_degrees": 119.5}
{"angle": "C6-C7-C8", "value_degrees": 120.9}
{"angle": "C7-C8-C9", "value_degrees": 118.6}
{"angle": "C8-C9-F10", "value_degrees": 119.0}
{"angle": "C8-C9-C11", "value_degrees": 121.8}
{"angle": "F10-C9-C11", "value_degrees": 119.3}
{"angle": "C9-C11-C12", "value_degrees": 119.6}

OCC1CN(Cc2ccc(C(F)F)cc2)C1

{"bond": "O1-C2", "length_angstrom": 1.416}
{"bond": "C2-C3", "length_angstrom": 1.516}
{"bond": "C3-C4", "length_angstrom": 1.542}
{"bond": "C4-N5", "length_angstrom": 1.481}
{"bond": "N5-C6", "length_angstrom": 1.448}
{"bond": "C6-C7", "length_angstrom": 1.504}
{"bond": "C7:C8", "length_angstrom": 1.390}
{"bond": "C8:C9", "length_angstrom": 1.393}
{"bond": "C9:C10", "length_angstrom": 1.388}
{"bond": "C10-C11", "length_angstrom": 1.500}
{"bond": "C11-F12", "length_angstrom": 1.360}
{"bond": "C11-F13", "length_angstrom": 1.358}
{"bond": "C10:C14", "length_angstrom": 1.395}
{"bond": "C14:C15", "length_angstrom": 1.386}
{"bond": "N5-C16", "length_angstrom": 1.480}
{"bond": "C16-C3", "length_angstrom": 1.542}
{"bond": "C15:C7", "length_angstrom": 1.396}
{"bond": "O1-H17", "length_angstrom": 0.968}
{"bond": "C2-H18", "length_angstrom": 1.094}
{"bond": "C2-H19", "length_angstrom": 1.094}
{"bond": "C3-H20", "length_angstrom": 1.087}
{"bond": "C4-H21", "length_angstrom": 1.089}
{"bond": "C4-H22", "length_angstrom": 1.097}
{"bond": "C6-H23", "length_angstrom": 1.101}
{"bond": "C6-H24", "length_angstrom": 1.092}
{"bond": "C8-H25", "length_angstrom": 1.082}
{"bond": "C9-H26", "length_angstrom": 1.080}
{"bond": "C11-H27", "length_angstrom": 1.090}
{"bond": "C14-H28", "length_angstrom": 1.081}
{"bond": "C15-H29", "length_angstrom": 1.082}
{"bond": "C16-H30", "length_angstrom": 1.090}
{"bond": "C16-H31", "length_angstrom": 1.096}

{"angle": "O1-C2-C3", "value_degrees": 113.5}
{"angle": "C2-C3-C4", "value_degrees": 113.4}
{"angle": "C2-C3-C16", "value_degrees": 113.6}
{"angle": "C4-C3-C16", "value_degrees": 85.4}
{"angle": "C3-C4-N5", "value_degrees": 87.9}
{"angle": "C4-N5-C6", "value_degrees": 117.5}
{"angle": "C4-N5-C16", "value_degrees": 89.9}
{"angle": "C6-N5-C16", "value_degrees": 117.8}
{"angle": "N5-C6-C7", "value_degrees": 110.7}
{"angle": "C6-C7-C8", "value_degrees": 121.0}
{"angle": "C6-C7-C15", "value_degrees": 120.0}
{"angle": "C8-C7-C15", "value_degrees": 119.0}
{"angle": "C7-C8-C9", "value_degrees": 120.8}
{"angle": "C8-C9-C10", "value_degrees": 119.8}

O=C(CCCl)CC(F)F

{"bond": "O1=C2", "length_angstrom": 1.211}
{"bond": "C2-C3", "length_angstrom": 1.507}
{"bond": "C3-C4", "length_angstrom": 1.511}
{"bond": "C4-Cl5", "length_angstrom": 1.784}
{"bond": "C2-C6", "length_angstrom": 1.517}
{"bond": "C6-C7", "length_angstrom": 1.505}
{"bond": "C7-F8", "length_angstrom": 1.360}
{"bond": "C7-F9", "length_angstrom": 1.358}
{"bond": "C3-H10", "length_angstrom": 1.093}
{"bond": "C3-H11", "length_angstrom": 1.093}
{"bond": "C4-H12", "length_angstrom": 1.085}
{"bond": "C4-H13", "length_angstrom": 1.084}
{"bond": "C6-H14", "length_angstrom": 1.091}
{"bond": "C6-H15", "length_angstrom": 1.089}
{"bond": "C7-H16", "length_angstrom": 1.086}

{"angle": "O1-C2-C3", "value_degrees": 122.3}
{"angle": "O1-C2-C6", "value_degrees": 121.0}
{"angle": "C3-C2-C6", "value_degrees": 116.6}
{"angle": "C2-C3-C4", "value_degrees": 112.1}
{"angle": "C3-C4-Cl5", "value_degrees": 110.0}
{"angle": "C2-C6-C7", "value_degrees": 111.2}
{"angle": "C6-C7-F8", "value_degrees": 109.2}
{"angle": "C6-C7-F9", "value_degrees": 109.6}
{"angle": "F8-C7-F9", "value_degrees": 107.1}

C[P@](CC(=O)O[C@]12CCC[C@@H]1CCCNCO2)c1ccncn1

{"bond": "C1-P2", "length_angstrom": 1.837}
{"bond": "P2-C3", "length_angstrom": 1.855}
{"bond": "C3-C4", "length_angstrom": 1.503}
{"bond": "C4=O5", "length_angstrom": 1.201}
{"bond": "C4-O6", "length_angstrom": 1.352}
{"bond": "O6-C7", "length_angstrom": 1.457}
{"bond": "C7-C8", "length_angstrom": 1.520}
{"bond": "C8-C9", "length_angstrom": 1.539}
{"bond": "C9-C10", "length_angstrom": 1.549}
{"bond": "C10-C11", "length_angstrom": 1.531}
{"bond": "C11-C12", "length_angstrom": 1.525}
{"bond": "C12-C13", "length_angstrom": 1.541}
{"bond": "C13-C14", "length_angstrom": 1.524}
{"bond": "C14-N15", "length_angstrom": 1.460}
{"bond": "N15-C16", "length_angstrom": 1.429}
{"bond": "C16-O17", "length_angstrom": 1.438}
{"bond": "P2-C18", "length_angstrom": 1.849}
{"bond": "C18:C19", "length_angstrom": 1.390}
{"bond": "C19:C20", "length_angstrom": 1.390}
{"bond": "C20:N21", "length_angstrom": 1.332}
{"bond": "N21:C22", "length_angstrom": 1.336}
{"bond": "C22:N23", "length_angstrom": 1.330}
{"bond": "C11-C7", "length_angstrom": 1.539}
{"bond": "N23:C18", "length_angstrom": 1.342}
{"bond": "O17-C7", "length_angstrom": 1.387}
{"bond": "C1-H24", "length_angstrom": 1.089}
{"bond": "C1-H25", "length_angstrom": 1.089}
{"bond": "C1-H26", "length_angstrom": 1.089}
{"bond": "C3-H27", "length_angstrom": 1.088}
{"bond": "C3-H28", "length_angstrom": 1.090}
{"bond": "C8-H29", "length_angstrom": 1.090}
{"bond": "C8-H30", "length_angstrom": 1.084}
{"bond": "C9-H31", "length_angstrom": 1.088}
{"bond": "C9-H32", "length_angstrom": 1.088}
{"bond": "C10-H33", "length_angstrom": 1.089}
{"bond": "C10-H34", "length_angstrom": 1.090}
{"bond": "C11-H35", "length_angstrom": 1.094}
{"bond": "C12-H36", "length_angstrom": 1.092}
{"bond": "C12-H37", "length_angstrom": 1.089}
{"bond": "C13-H38", "length_angstrom": 1.092}
{"bond": "C13-H39", "length_angstrom": 1.092}
{"bond": "C14-H40", "length_angstrom": 1.090}
{"bond": "C14-H41", "length_angstrom": 1.095}
{"bond": "N15-H42", "length_angstrom": 1.011}
{"bond": "C16-H43", "length_angstrom": 1.085}
{"bond": "C16-H44", "length_angstrom": 1.088}
{"bond": "C19-H45", "length_angstrom": 1.081}
{"bond": "C20-H46", "length_angstrom": 1.083}
{"bond": "C22-H47", "length_angstrom": 1.082}

{"angle": "C1-P2-C3", "value_degrees": 97.4}
{"angle": "C1-P2-C18", "value_degrees": 97.4}
{"angle": "C3-P2-C18", "value_degrees": 99.3}
{"angle": "P2-C3-C4", "value_degrees": 111.1}
{"angle": "C3-C4-O5", "value_degrees": 124.7}
{"angle": "C3-C4-O6", "value_degrees": 109.7}
{"angle": "O5-C4-O6", "value_degrees": 125.5}
{"angle": "C4-O6-C7", "value_degrees": 120.4}
{"angle": "O6-C7-C8", "value_degrees": 110.8}
{"angle": "O6-C7-C11", "value_degrees": 103.8}
{"angle": "O6-C7-O17", "value_degrees": 110.7}
{"angle": "C8-C7-C11", "value_degrees": 102.4}
{"angle": "C8-C7-O17", "value_degrees": 111.2}
{"angle": "C11-C7-O17", "value_degrees": 117.4}